Vibrations, computed (isolated molecules, harmonic)

**[N-]=[N+]=NC(=O)/C=C/Cl, C3H2ClN3O**

Vibrational wavenumbers, cm⁻¹: 59, 106, 150, 199, 204, 306, 419, 511, 582, 698, 767, 856, 872, 964, 970, 1118, 1211, 1274, 1323, 1657, 1747, 2213, 3221, 3224
Zero-point energy: 1.528 eV
Entropy at 298.15 K (vibrations below 60 cm^-1 counted as 60): 371.4 J/(mol K)
Rotational constants (GHz): 9.891, 0.620, 0.583

**[N-]=[N+]=NC(=O)/C=C\Cl, C3H2ClN3O**

Vibrational wavenumbers, cm⁻¹: 37, 108, 115, 199, 298, 342, 482, 560, 584, 689, 736, 803, 842, 959, 967, 1108, 1208, 1247, 1394, 1655, 1756, 2211, 3202, 3220
Zero-point energy: 1.533 eV
Entropy at 298.15 K (vibrations below 60 cm^-1 counted as 60): 369.0 J/(mol K)
Rotational constants (GHz): 6.241, 0.805, 0.713